Effects of one substituent, computed (isolated molecules, 298.15 K, ±2 kJ/mol)

Addition of methanol to the carbonyl group with CO:

| substituent | molecule | product | reaction enthalpy (kJ/mol) |
| --- | --- | --- | --- |
| fluoro | CS(=O)(=O)CC(=O)CF | COC(O)(CF)CS(C)(=O)=O | -64.6 |
| peroxycarboxy | CS(=O)(=O)CC(=O)CC(=O)OO | COC(O)(CC(=O)OO)CS(C)(=O)=O | -63.3 |
| bromo | CS(=O)(=O)CC(=O)CBr | COC(O)(CBr)CS(C)(=O)=O | -60.6 |
| ethynyl | C#CCC(=O)CS(C)(=O)=O | C#CCC(O)(CS(C)(=O)=O)OC | -60.4 |
| carbamoyl | CS(=O)(=O)CC(=O)CC(N)=O | COC(O)(CC(N)=O)CS(C)(=O)=O | -56.7 |
| methylsulfonyl | CS(=O)(=O)CC(=O)CS(C)(=O)=O | COC(O)(CS(C)(=O)=O)CS(C)(=O)=O | -54.2 |
| cyclopropyl | CS(=O)(=O)CC(=O)CC1CC1 | COC(O)(CC1CC1)CS(C)(=O)=O | -53.1 |
| amino | CS(=O)(=O)CC(=O)CN | COC(O)(CN)CS(C)(=O)=O | -52.8 |
| methoxycarbonyl | COC(=O)CC(=O)CS(C)(=O)=O | COC(=O)CC(O)(CS(C)(=O)=O)OC | -52.1 |
| phenyl | CS(=O)(=O)CC(=O)Cc1ccccc1 | COC(O)(Cc1ccccc1)CS(C)(=O)=O | -52.0 |
| mercapto | CS(=O)(=O)CC(=O)CS | COC(O)(CS)CS(C)(=O)=O | -51.9 |
| H | CC(=O)CS(C)(=O)=O | COC(C)(O)CS(C)(=O)=O | -51.8 |
| 4-aminophenyl | CS(=O)(=O)CC(=O)Cc1ccc(N)cc1 | COC(O)(Cc1ccc(N)cc1)CS(C)(=O)=O | -50.9 |
| nitroamino | CS(=O)(=O)CC(=O)CN[N+](=O)[O-] | COC(O)(CN[N+](=O)[O-])CS(C)(=O)=O | -49.3 |
| dimethylamino | CN(C)CC(=O)CS(C)(=O)=O | COC(O)(CN(C)C)CS(C)(=O)=O | -49.0 |
| ethyl | CCCC(=O)CS(C)(=O)=O | CCCC(O)(CS(C)(=O)=O)OC | -47.4 |
| benzyl | CS(=O)(=O)CC(=O)CCc1ccccc1 | COC(O)(CCc1ccccc1)CS(C)(=O)=O | -39.7 |
| acetoxy | CC(=O)OCC(=O)CS(C)(=O)=O | COC(O)(COC(C)=O)CS(C)(=O)=O | -37.2 |
| hydroxymethyl | CS(=O)(=O)CC(=O)CCO | COC(O)(CCO)CS(C)(=O)=O | -32.7 |
| tert-butyl | CC(C)(C)CC(=O)CS(C)(=O)=O | COC(O)(CC(C)(C)C)CS(C)(=O)=O | -18.4 |

Bond dissociation enthalpy:

| substituent | molecule | product | bond dissociation enthalpy (kJ/mol) |
| --- | --- | --- | --- |
| hydroxy | OCOc1cccc(F)c1 | OCOc1cc[c]c(F)c1 + [H] | 485.5 |
| amino | NCOc1cccc(F)c1 | NCOc1cc[c]c(F)c1 + [H] | 485.9 |
| methylsulfonyl | CS(=O)(=O)COc1cccc(F)c1 | CS(=O)(=O)COc1cc[c]c(F)c1 + [H] | 486.0 |
| fluoro | FCOc1cccc(F)c1 | FCOc1cc[c]c(F)c1 + [H] | 486.0 |
| chloro | Fc1cccc(OCCl)c1 | Fc1[c]ccc(OCCl)c1 + [H] | 486.1 |
| acetoxy | CC(=O)OCOc1cccc(F)c1 | CC(=O)OCOc1cc[c]c(F)c1 + [H] | 486.1 |
| mercapto | Fc1cccc(OCS)c1 | Fc1[c]ccc(OCS)c1 + [H] | 486.1 |
| ethynyl | C#CCOc1cccc(F)c1 | C#CCOc1cc[c]c(F)c1 + [H] | 486.1 |
| methyl | CCOc1cccc(F)c1 | CCOc1cc[c]c(F)c1 + [H] | 486.1 |
| H | COc1cccc(F)c1 | COc1cc[c]c(F)c1 + [H] | 486.1 |
| dimethylamino | CN(C)COc1cccc(F)c1 | CN(C)COc1cc[c]c(F)c1 + [H] | 486.1 |
| aminomethyl | NCCOc1cccc(F)c1 | NCCOc1cc[c]c(F)c1 + [H] | 486.1 |
| methoxycarbonyl | COC(=O)COc1cccc(F)c1 | COC(=O)COc1cc[c]c(F)c1 + [H] | 486.1 |
| vinyl | C=CCOc1cccc(F)c1 | C=CCOc1cc[c]c(F)c1 + [H] | 486.2 |
| carbamoyl | NC(=O)COc1cccc(F)c1 | NC(=O)COc1cc[c]c(F)c1 + [H] | 486.3 |
| acetyl | CC(=O)COc1cccc(F)c1 | CC(=O)COc1cc[c]c(F)c1 + [H] | 486.4 |
| cyano | N#CCOc1cccc(F)c1 | N#CCOc1cc[c]c(F)c1 + [H] | 486.5 |
| trifluoromethyl | Fc1cccc(OCC(F)(F)F)c1 | Fc1[c]ccc(OCC(F)(F)F)c1 + [H] | 486.7 |
| nitro | O=[N+]([O-])COc1cccc(F)c1 | O=[N+]([O-])COc1cc[c]c(F)c1 + [H] | 486.7 |
| carboxy | O=C(O)COc1cccc(F)c1 | O=C(O)COc1cc[c]c(F)c1 + [H] | 486.9 |